Bond dissociation enthalpy by substituent, computed (isolated molecules, 298.15 K, machine-learned potential, ±0.02 eV)

| substituent | molecule | product | bond dissociation enthalpy (eV) |
| --- | --- | --- | --- |
| cyano | N#CCCc1ccc(F)cc1 | N#C[CH]Cc1ccc(F)cc1 + [H] | 4.054 |
| hydroxy | OCCc1ccc(F)cc1 | O[CH]Cc1ccc(F)cc1 + [H] | 4.135 |
| phenoxy | Fc1ccc(CCOc2ccccc2)cc1 | Fc1ccc(C[CH]Oc2ccccc2)cc1 + [H] | 4.185 |
| cyclopropyl | Fc1ccc(CCC2CC2)cc1 | Fc1ccc(C[CH]C2CC2)cc1 + [H] | 4.229 |
| acetoxy | CC(=O)OCCc1ccc(F)cc1 | CC(=O)O[CH]Cc1ccc(F)cc1 + [H] | 4.274 |
| H | CCc1ccc(F)cc1 | [CH2]Cc1ccc(F)cc1 + [H] | 4.412 |